Computed bonds broken and formed (gas phase, 298.15 K, bond dissociation enthalpies in kJ/mol, from a machine-learned potential, ±2 kJ/mol)

C[Si](C)(C)C1=CC1c1ccc(N)cc1 + ClCl (chlorine) -> C[Si](C)(C)C1=CC1c1ccc(N)cc1Cl + Cl (hydrogen chloride)
Broken: C-H in C[Si](C)(C)C1=CC1c1ccc(N)cc1 471, Cl-Cl in ClCl (chlorine) 242
Formed: C-Cl in C[Si](C)(C)C1=CC1c1ccc(N)cc1Cl 407, H-Cl in Cl (hydrogen chloride) 431
ΔH = 713 - 838 = -125 kJ/mol

NC(CCl)C[N+](=O)[O-] + ClCl (chlorine) -> O=[N+]([O-])CC(Cl)CCl + NCl
Broken: C-N in NC(CCl)C[N+](=O)[O-] 364, Cl-Cl in ClCl (chlorine) 242
Formed: C-Cl in O=[N+]([O-])CC(Cl)CCl 343, N-Cl in NCl 256
ΔH = 606 - 599 = 7 kJ/mol

CSc1ccnc(C)n1 + N (ammonia) -> CN (methylamine) + Cc1nccc(S)n1
Broken: C-S in CSc1ccnc(C)n1 323, N-H in N (ammonia) 449
Formed: C-N in CN (methylamine) 352, S-H in Cc1nccc(S)n1 373
ΔH = 772 - 725 = 47 kJ/mol

COC(CN)=NCc1ccc(OC)cc1 + O (water) -> COC(CN)=NO + COc1ccc(C)cc1
Broken: N-C in COC(CN)=NCc1ccc(OC)cc1 280, O-H in O (water) 496
Formed: N-O in COC(CN)=NO 258, C-H in COc1ccc(C)cc1 372
ΔH = 776 - 630 = 146 kJ/mol